Computed tautomeric equilibria (gas phase, 298.15 K, ±0.5 kcal/mol)

tautomer A: tautomer B | ΔH (A to B) (kcal/mol) | ΔG (A to B) (kcal/mol)
CC(C)CCc1cccc(O)c1: CC(C)CCC1=CC(=O)CC=C1 | 16.5 | 15.7
CC(C)CCc1cccc(O)c1: CC(C)CCC1=CC=CC(=O)C1 | 16.6 | 16.0
CC(C)CCc1cccc(O)c1: CC(C)CC=C1C=CCC(=O)C1 | 19.9 | 19.2
CC(C)CCc1cccc(O)c1: CC(C)CCC1=CC(=O)C=CC1 | 15.1 | 14.8
N#Cc1ccc(-c2ccncc2)[nH]1: N#CC1=NC(c2ccncc2)=CC1 | 17.2 | 17.1
N#Cc1ccc(-c2ccncc2)[nH]1: N#CC1=NC(=C2C=CNC=C2)C=C1 | 16.9 | 17.0